**Computed electron affinities of radicals (gas phase, 298.15 K, ±0.02 eV)**

radical,anion,electron affinity (eV)
[CH2]S(=O)(=O)C=C,C=CS([CH2-])(=O)=O,2.338
N#C[CH]C1CSCS1,N#C[CH-]C1CSCS1,2.101
CN1C[C](C(=O)O)CC1=O,CN1C[C-](C(=O)O)CC1=O,1.994
CN1CC(C([O])=O)CC1=O,CN1CC(C(=O)[O-])CC1=O,3.813
CN1CC(C(=O)O)[CH]C1=O,CN1CC(C(=O)O)[CH-]C1=O,2.277
[NH]Cc1cnc(O)nc1,[NH-]Cc1cnc(O)nc1,1.438
NCc1cnc([O])nc1,NCc1cnc([O-])nc1,3.221
[S]C=CBr,[S-]C=CBr,2.506
[NH]Cc1ccc(C(=O)O)cc1,[NH-]Cc1ccc(C(=O)O)cc1,1.311
NCc1ccc(C([O])=O)cc1,NCc1ccc(C(=O)[O-])cc1,3.642
[NH]c1cscc1[N+](=O)[O-],[NH-]c1cscc1[N+](=O)[O-],2.229
[CH2]C(=O)Nc1cccc(C=CCC(N)=O)c1,[CH2-]C(=O)Nc1cccc(C=CCC(N)=O)c1,2.518
CC(=O)[N]c1cccc(C=CCC(N)=O)c1,CC(=O)[N-]c1cccc(C=CCC(N)=O)c1,3.197
CC(=O)Nc1cccc(C=C[CH]C(N)=O)c1,CC(=O)Nc1cccc(C=C[CH-]C(N)=O)c1,1.985
CC(=O)Nc1cccc(C=CCC([NH])=O)c1,CC(=O)Nc1cccc(C=CCC([NH-])=O)c1,3.115
COOC(=O)[CH]C(=O)O,COOC(=O)[CH-]C(=O)O,3.349
COOC(=O)CC([O])=O,COOC(=O)CC(=O)[O-],4.025